Computed reaction thermochemistry (isolated molecules, 298.15 K, ±0.4 to 1 kcal/mol)

reaction: ΔH (kcal/mol), ΔG (kcal/mol)
2-methylsulfonylthiophene (CS(=O)(=O)c1cccs1) + chlorine (ClCl) -> O=S(=O)(CCl)c1cccs1 + hydrogen chloride (Cl): -23.1, -22.5
2-methylsulfonylthiophene (CS(=O)(=O)c1cccs1) + chlorine (ClCl) -> CS(=O)(=O)c1ccc(Cl)s1 + hydrogen chloride (Cl): -24.9, -24.5
2-methylsulfonylthiophene (CS(=O)(=O)c1cccs1) + nitric acid (O[N+](=O)[O-]) -> CS(=O)(=O)c1sccc1[N+](=O)[O-] + water (O): -23.1, -21.2
2-methylsulfonylthiophene (CS(=O)(=O)c1cccs1) + chlorine (ClCl) -> CS(=O)(=O)c1cc(Cl)cs1 + hydrogen chloride (Cl): -26.6, -26.1
C=CCOC(=O)c1cccc(NC(C)=O)c1 + bromine (BrBr) -> CC(=O)Nc1cccc(C(=O)OCC(Br)CBr)c1: -29.0, -16.9
C=CCOC(=O)c1cccc(NC(C)=O)c1 + chlorine (ClCl) -> C=CC(Cl)OC(=O)c1cccc(NC(C)=O)c1 + hydrogen chloride (Cl): -29.7, -29.0
C=CCOC(=O)c1cccc(NC(C)=O)c1 + hydrogen bromide (Br) -> CC(=O)Nc1cccc(C(=O)OCC(C)Br)c1: -19.9, -8.5
C=CCOC(=O)c1cccc(NC(C)=O)c1 + water (O) -> allyl alcohol (C=CCO) + CC(=O)Nc1cccc(C(=O)O)c1: 3.9, 2.1
CC(Br)CC#N + methane (C) -> acetonitrile (CC#N) + CC(C)Br: 0.1, -1.0
CC(Br)CC#N -> C=CCC#N + hydrogen bromide (Br): 18.7, 8.1
CC(Br)CC#N + ammonia (N) -> CC(N)CC#N + hydrogen bromide (Br): 2.6, 3.3
CC(Br)CC#N + hydrogen chloride (Cl) -> CC(Cl)CC#N + hydrogen bromide (Br): 1.7, 1.6
CC(=O)Oc1ccc(CCO)o1 + chlorine (ClCl) -> CC(=O)Oc1ccc(CC(O)Cl)o1 + hydrogen chloride (Cl): -34.3, -33.2
CC(=O)Oc1ccc(CCO)o1 -> C=Cc1ccc(OC(C)=O)o1 + water (O): 6.3, -4.7
CC(=O)Oc1ccc(CCO)o1 + nitric acid (O[N+](=O)[O-]) -> CC(=O)Oc1oc(CCO)cc1[N+](=O)[O-] + water (O): -27.3, -25.6
CC(=O)Oc1ccc(CCO)o1 + chlorine (ClCl) -> CC(=O)Oc1cc(Cl)c(CCO)o1 + hydrogen chloride (Cl): -26.4, -26.1
C=CCC1=CCCC1CC#N + bromine (BrBr) -> C=CCC1(Br)C(Br)CCC1CC#N: -27.1, -14.5
C=CCC1=CCCC1CC#N + hydrogen ([H][H]) -> CCCC1=CCCC1CC#N: -30.2, -21.4
C=CCC1=CCCC1CC#N + hydrogen ([H][H]) -> C=CCC1CCCC1CC#N: -25.3, -16.8
C=CCC1=CCCC1CC#N + water (O) -> C=CCC1=CCCC1CC(N)=O: -16.5, -5.6
CC(=O)ON=Cc1ccccc1 + chlorine (ClCl) -> O=C(CCl)ON=Cc1ccccc1 + hydrogen chloride (Cl): -22.8, -22.1
CC(=O)ON=Cc1ccccc1 + methane (C) -> ethane (CC) + O=CON=Cc1ccccc1: 8.4, 7.5
CC(=O)ON=Cc1ccccc1 + nitric acid (O[N+](=O)[O-]) -> CC(=O)ON=Cc1ccc([N+](=O)[O-])cc1 + water (O): -29.6, -28.9
CC(=O)ON=Cc1ccccc1 + chlorine (ClCl) -> CC(=O)ON=Cc1ccc(Cl)cc1 + hydrogen chloride (Cl): -29.2, -29.4
CC(=O)C1CNC(F)O1 + chlorine (ClCl) -> O=C(CCl)C1CNC(F)O1 + hydrogen chloride (Cl): -23.4, -22.8
CC(=O)C1CNC(F)O1 + hydrogen ([H][H]) -> CC(O)C1CNC(F)O1: -18.0, -8.7
CC(=O)C1CNC(F)O1 + methane (C) -> ethane (CC) + O=CC1CNC(F)O1: 10.8, 9.8
CC(=O)C1CNC(F)O1 + water (O) -> CC(O)(O)C1CNC(F)O1: -7.9, 4.5
CCNS(=O)(=O)c1cccc(OC(C)=O)c1 + nitric acid (O[N+](=O)[O-]) -> CCNS(=O)(=O)c1cccc(OC(C)=O)c1[N+](=O)[O-] + water (O): -22.2, -20.1
CCNS(=O)(=O)c1cccc(OC(C)=O)c1 + methane (C) -> ethane (CC) + CCNS(=O)(=O)c1cccc(OC=O)c1: 10.3, 10.2
CCNS(=O)(=O)c1cccc(OC(C)=O)c1 + methane (C) -> ethane (CC) + CNS(=O)(=O)c1cccc(OC(C)=O)c1: 4.3, 3.5
CCNS(=O)(=O)c1cccc(OC(C)=O)c1 + chlorine (ClCl) -> CCNS(=O)(=O)c1cc(OC(C)=O)ccc1Cl + hydrogen chloride (Cl): -26.1, -25.3
COC(C)(O)C(=O)O + methanol (CO) -> COC(=O)C(C)(O)OC + water (O): -5.5, -4.3
COC(C)(O)C(=O)O -> C=C(OC)C(=O)O + water (O): 15.5, 4.5
COC(C)(O)C(=O)O -> COC(C)O + carbon dioxide (O=C=O): -7.4, -18.4
COC(C)(O)C(=O)O + methylamine (CN) -> CNC(=O)C(C)(O)OC + water (O): -11.3, -10.5
O=C(OCC(F)(F)F)C(O)Cl + methane (C) -> CC(O)Cl + O=COCC(F)(F)F: 3.5, 1.1
O=C(OCC(F)(F)F)C(O)Cl + chlorine (ClCl) -> O=C(OC(Cl)C(F)(F)F)C(O)Cl + hydrogen chloride (Cl): -24.7, -23.9
O=C(OCC(F)(F)F)C(O)Cl + water (O) -> O=C(OCC(F)(F)F)C(O)O + hydrogen chloride (Cl): -0.1, 0.1
O=C(OCC(F)(F)F)C(O)Cl -> O=C(Cl)C(=O)OCC(F)(F)F + hydrogen ([H][H]): 20.7, 11.8
CC(=O)ON1CCC(C(F)(F)F)CC1 + chlorine (ClCl) -> O=C(CCl)ON1CCC(C(F)(F)F)CC1 + hydrogen chloride (Cl): -21.4, -19.6
CC(=O)ON1CCC(C(F)(F)F)CC1 + methane (C) -> ethane (CC) + O=CON1CCC(C(F)(F)F)CC1: 8.8, 8.5
CC(=O)ON1CCC(C(F)(F)F)CC1 + chlorine (ClCl) -> CC(=O)ON1CCC(C(F)(F)F)C(Cl)C1 + hydrogen chloride (Cl): -26.5, -25.8